**Bond lengths and angles, computed (gas phase, atoms numbered as in the SMILES, hydrogens last)**

CC(=O)O/C=C(\C)C(C)=O

| bond | length (Å) |
| --- | --- |
| C1-C2 | 1.495 |
| C2=O3 | 1.198 |
| C2-O4 | 1.370 |
| O4-C5 | 1.373 |
| C5=C6 | 1.337 |
| C6-C7 | 1.495 |
| C6-C8 | 1.484 |
| C8-C9 | 1.510 |
| C8=O10 | 1.217 |

| angle | value (degrees) |
| --- | --- |
| C1-C2-O3 | 126.6 |
| C1-C2-O4 | 110.0 |
| O3-C2-O4 | 123.4 |
| C2-O4-C5 | 116.8 |
| O4-C5-C6 | 120.4 |
| C5-C6-C7 | 124.2 |
| C5-C6-C8 | 118.9 |
| C7-C6-C8 | 116.9 |
| C6-C8-C9 | 120.1 |
| C6-C8-O10 | 119.2 |
| C9-C8-O10 | 120.6 |

CC(=O)O/C=C(\C)N

| bond | length (Å) |
| --- | --- |
| C1-C2 | 1.498 |
| C2=O3 | 1.202 |
| C2-O4 | 1.352 |
| O4-C5 | 1.392 |
| C5=C6 | 1.334 |
| C6-C7 | 1.493 |
| C6-N8 | 1.406 |

| angle | value (degrees) |
| --- | --- |
| C1-C2-O3 | 125.6 |
| C1-C2-O4 | 110.4 |
| O3-C2-O4 | 124.0 |
| C2-O4-C5 | 116.7 |
| O4-C5-C6 | 119.4 |
| C5-C6-C7 | 124.1 |
| C5-C6-N8 | 121.2 |
| C7-C6-N8 | 114.7 |

CC(=O)O/C=C(\C)OC(C)=O

| bond | length (Å) |
| --- | --- |
| C1-C2 | 1.496 |
| C2=O3 | 1.199 |
| C2-O4 | 1.362 |
| O4-C5 | 1.380 |
| C5=C6 | 1.328 |
| C6-C7 | 1.485 |
| C6-O8 | 1.400 |
| O8-C9 | 1.361 |
| C9-C10 | 1.498 |
| C9=O11 | 1.199 |

| angle | value (degrees) |
| --- | --- |
| C1-C2-O3 | 126.3 |
| C1-C2-O4 | 110.0 |
| O3-C2-O4 | 123.7 |
| C2-O4-C5 | 116.6 |
| O4-C5-C6 | 119.2 |
| C5-C6-C7 | 127.6 |
| C5-C6-O8 | 115.7 |
| C7-C6-O8 | 116.5 |
| C6-O8-C9 | 116.0 |
| O8-C9-C10 | 110.3 |
| O8-C9-O11 | 123.5 |
| C10-C9-O11 | 126.2 |

CC(=O)O/C=C(/C)P(C)C

| bond | length (Å) |
| --- | --- |
| C1-C2 | 1.497 |
| C2=O3 | 1.200 |
| C2-O4 | 1.360 |
| O4-C5 | 1.385 |
| C5=C6 | 1.334 |
| C6-C7 | 1.503 |
| C6-P8 | 1.831 |
| P8-C9 | 1.839 |
| P8-C10 | 1.840 |

| angle | value (degrees) |
| --- | --- |
| C1-C2-O3 | 126.2 |
| C1-C2-O4 | 110.0 |
| O3-C2-O4 | 123.8 |
| C2-O4-C5 | 117.3 |
| O4-C5-C6 | 119.7 |
| C5-C6-C7 | 118.5 |
| C5-C6-P8 | 120.5 |
| C7-C6-P8 | 120.8 |
| C6-P8-C9 | 100.8 |
| C6-P8-C10 | 100.8 |
| C9-P8-C10 | 98.1 |

CC(=O)O/C=C(\C)c1cccs1

| bond | length (Å) |
| --- | --- |
| C1-C2 | 1.496 |
| C2=O3 | 1.199 |
| C2-O4 | 1.363 |
| O4-C5 | 1.380 |
| C5=C6 | 1.338 |
| C6-C7 | 1.500 |
| C6-C8 | 1.461 |
| C8:C9 | 1.373 |
| C9:C10 | 1.421 |
| C10:C11 | 1.363 |
| C11:S12 | 1.714 |
| S12:C8 | 1.728 |

| angle | value (degrees) |
| --- | --- |
| C1-C2-O3 | 126.3 |
| C1-C2-O4 | 110.0 |
| O3-C2-O4 | 123.7 |
| C2-O4-C5 | 116.9 |
| O4-C5-C6 | 120.1 |
| C5-C6-C7 | 122.5 |
| C5-C6-C8 | 120.3 |
| C7-C6-C8 | 117.2 |
| C6-C8-C9 | 126.6 |
| C6-C8-S12 | 123.1 |
| C9-C8-S12 | 110.3 |
| C8-C9-C10 | 113.3 |
| C9-C10-C11 | 112.4 |
| C10-C11-S12 | 111.7 |